## Calculated reaction enthalpies from bond strengths (gas phase, 298.15 K, bond dissociation enthalpies in kcal/mol, machine-learned potential, ±0.6 kcal/mol)

CC(=O)C(C)NC(=O)c1ccccc1 + ClCl (chlorine) → CCl (chloromethane) + CC(=O)C(Cl)NC(=O)c1ccccc1
Broken: C-C in CC(=O)C(C)NC(=O)c1ccccc1 71.8, Cl-Cl in ClCl (chlorine) 57.8
Formed: C-Cl in CCl (chloromethane) 83.6, C-Cl in CC(=O)C(Cl)NC(=O)c1ccccc1 64.6
ΔH = 129.6 - 148.2 = -18.6 kcal/mol